**Computed geometry and vibrations (isolated molecules, Å, at the energy minimum)**

**CCOc1nnncc1[C@@H](OC)[C@@]12CCC[C@H]1CCCN2, C15H24N4O2**

Harmonic vibrations (cm^-1): 24, 48, 64, 84, 92, 103, 114, 128, 163, 170, 179, 199, 213, 237, 253, 262, 289, 302, 318, 342, 351, 376, 412, 442, 472, 489, 507, 532, 554, 608, 620, 639, 658, 685, 767, 793, 815, 818, 828, 836, 860, 870, 894, 899, 912, 913, 964, 973, 981, 989, 1000, 1025, 1030, 1048, 1071, 1091, 1105, 1108, 1123, 1142, 1142, 1144, 1172, 1180, 1185, 1186, 1194, 1202, 1214, 1228, 1248, 1251, 1279, 1292, 1296, 1304, 1305, 1315, 1328, 1333, 1346, 1357, 1374, 1378, 1382, 1393, 1400, 1425, 1429, 1453, 1480, 1487, 1495, 1498, 1499, 1501, 1506, 1510, 1512, 1518, 1523, 1526, 1528, 1586, 1606, 2948, 2995, 3004, 3034, 3041, 3045, 3051, 3062, 3065, 3067, 3071, 3074, 3079, 3081, 3097, 3099, 3111, 3114, 3123, 3134, 3141, 3143, 3208, 3529
Zero-point energy: 1026.4 kJ/mol
Entropy at 298.15 K (vibrations below 60 cm^-1 counted as 60): 594.9 J/(mol K)
Rotational constants (GHz): 0.404, 0.299, 0.248

45
CCOc1nnncc1[C@@H](OC)[C@@]12CCC[C@H]1CCCN2
H -1.031 -1.411 2.637
N -2.140 -1.379 -1.083
H 2.061 3.137 1.937
C -0.449 -1.729 0.582
C -1.211 -0.972 1.653
H 2.306 -1.957 -1.149
C 1.404 -2.440 -0.776
H -2.860 0.448 -0.220
H -0.210 2.944 2.999
H 1.590 -1.034 0.903
H -1.665 2.436 -1.803
H 1.315 -2.684 1.413
C 0.171 -2.125 -1.664
H -3.297 -0.449 1.978
N 3.764 1.438 -1.012
H -4.021 -0.859 -0.383
C -2.982 -0.642 -0.136
C -0.715 -1.193 -0.830
H -0.855 0.922 -0.326
H -0.885 0.068 1.703
H -2.351 -1.068 -2.022
H 0.438 -1.707 -2.633
C -0.342 0.307 -1.071
H -3.025 -2.099 1.428
H 1.599 -3.511 -0.776
H 0.237 1.363 3.655
C 1.958 0.557 -2.112
N 3.013 1.656 0.066
N 3.256 0.914 -2.097
C 1.659 2.180 2.265
C 1.055 -1.949 0.653
C -2.700 -1.064 1.303
H 2.494 1.556 2.578
H -0.408 -3.029 -1.848
H -0.897 -2.729 0.537
C -1.020 2.001 -2.571
C 0.622 2.334 3.346
H -0.062 2.528 -2.567
C 1.736 1.303 0.064
O 0.999 1.545 1.150
H 1.068 2.820 4.212
C 1.119 0.683 -1.029
H -1.486 2.120 -3.544
H 1.600 0.160 -3.051
O -0.857 0.612 -2.360

**CCOc1nnncc1[C@@H](OC)[C@]12CCC[C@@H]1CCCN2, C15H24N4O2**

Harmonic vibrations (cm^-1): 24, 49, 68, 81, 92, 102, 115, 136, 149, 163, 177, 188, 216, 229, 262, 268, 299, 305, 312, 346, 359, 396, 402, 434, 457, 482, 509, 544, 552, 600, 620, 634, 659, 680, 766, 772, 806, 817, 819, 838, 858, 868, 887, 900, 913, 919, 966, 975, 982, 989, 1018, 1026, 1036, 1046, 1070, 1087, 1102, 1104, 1125, 1141, 1142, 1144, 1170, 1181, 1185, 1186, 1193, 1197, 1220, 1238, 1248, 1257, 1277, 1291, 1299, 1305, 1307, 1317, 1333, 1339, 1344, 1358, 1366, 1378, 1387, 1393, 1403, 1425, 1429, 1449, 1480, 1481, 1489, 1491, 1495, 1499, 1504, 1504, 1505, 1516, 1519, 1527, 1533, 1585, 1605, 2993, 2997, 3001, 3026, 3035, 3038, 3051, 3058, 3061, 3062, 3069, 3071, 3072, 3073, 3088, 3101, 3114, 3115, 3130, 3134, 3141, 3142, 3200, 3519
Zero-point energy: 1025.9 kJ/mol
Entropy at 298.15 K (vibrations below 60 cm^-1 counted as 60): 595.9 J/(mol K)
Rotational constants (GHz): 0.430, 0.289, 0.212

45
CCOc1nnncc1[C@@H](OC)[C@]12CCC[C@@H]1CCCN2
N -2.139 -2.631 1.599
H 0.236 0.717 2.682
H 2.559 1.805 0.186
H -2.948 2.638 -0.854
H 2.076 2.575 -2.147
C 2.352 0.438 -1.923
C 1.575 1.734 -1.665
H 1.258 -1.249 0.767
H -3.224 0.934 -0.441
C -0.100 -4.156 -1.631
C -2.497 1.650 -0.831
C 1.526 1.919 -0.163
C 0.898 1.241 1.994
H -0.606 0.072 -0.932
C -1.394 -0.447 0.967
H 0.137 3.593 -0.047
C 0.999 3.199 0.483
H 3.389 0.598 -1.621
C -0.916 -3.803 -0.415
C -1.454 -1.833 0.791
H -0.160 -5.228 -1.809
N 1.630 -0.439 0.287
H 1.178 3.293 2.679
C 0.820 0.752 0.546
H 1.772 3.967 0.489
H 0.944 -3.887 -1.488
H 2.472 -1.589 -1.215
C 0.612 2.757 1.919
H -1.967 -4.059 -0.533
C 1.786 -0.745 -1.141
H -2.227 1.042 2.261
H -0.475 -3.638 -2.512
C -2.147 -0.013 2.035
H -0.551 -4.297 0.484
H 1.921 1.059 2.326
N -2.811 -2.122 2.627
N -2.833 -0.832 2.851
O -0.801 -2.375 -0.241
H 0.848 -1.065 -1.610
H -2.219 1.354 -1.847
H -0.443 2.956 2.098
C -0.646 0.514 0.068
H 0.566 1.682 -2.086
H 2.355 0.184 -2.984
O -1.352 1.737 -0.005